A relaxed molecule: calculated positions (Å); atoms in the order of the SMILES, hydrogens last

CC#C/C=C(/O)Cc1ccccc1

C4=C5 E: C3 and O6 on opposite sides

atom x y z
C1 1.148 -3.455 3.168
C2 0.455 -3.047 1.949
C3 -0.116 -2.710 0.938
C4 -0.813 -2.338 -0.245
C5 -0.474 -1.277 -0.994
O6 -1.178 -1.032 -2.135
C7 0.659 -0.340 -0.700
C8 0.205 1.100 -0.723
C9 0.653 1.981 -1.705
C10 0.206 3.301 -1.733
C11 -0.696 3.749 -0.778
C12 -1.153 2.873 0.205
C13 -0.708 1.559 0.230
H14 0.515 -3.312 4.043
H15 2.055 -2.869 3.309
H16 1.428 -4.506 3.120
H17 -1.652 -2.942 -0.561
H18 -1.013 -0.124 -2.408
H19 1.077 -0.599 0.273
H20 1.440 -0.487 -1.449
H21 1.364 1.636 -2.445
H22 0.567 3.975 -2.498
H23 -1.044 4.772 -0.797
H24 -1.858 3.216 0.949
H25 -1.070 0.874 0.987